## Reaction enthalpies from bond strengths (computed, isolated molecules, 298.15 K, bond dissociation enthalpies in kJ/mol, machine-learned potential, ±2 kJ/mol)

CCC(=O)OC(=O)CSC + BrBr -> CCC(=O)OBr + CSCC(=O)Br; broken O-C in CCC(=O)OC(=O)CSC 379, Br-Br in BrBr 192; formed O-Br in CCC(=O)OBr 180, C-Br in CSCC(=O)Br 287; ΔH 571 - 467 = 104 kJ/mol

O=C(CO)OC[N+](=O)[O-] + S -> O=C(CS)OC[N+](=O)[O-] + O; broken C-O in O=C(CO)OC[N+](=O)[O-] 376, S-H in S 380; formed C-S in O=C(CS)OC[N+](=O)[O-] 287, O-H in O 496; ΔH 756 - 783 = -27 kJ/mol